Geometry (calculated, gas phase, Å, at the energy minimum)

CSC[P@](C)[C@H](OC(=O)OC(=O)c1nnc(Cl)c(Cl)n1)C(N)=O, C10H11Cl2N4O5PS:

Rotational constants (GHz): 0.342, 0.105, 0.093

34
CSC[P@](C)[C@H](OC(=O)OC(=O)c1nnc(Cl)c(Cl)n1)C(N)=O
C -2.6576 -0.3309 4.4110
S -1.6623 1.0055 3.7248
C -0.0823 0.1588 3.5030
P -0.1295 -1.2300 2.2842
C 1.6693 -1.4612 2.0260
C -0.5787 -0.2822 0.7354
O -0.5195 -1.2846 -0.2887
C -0.9277 -0.8597 -1.4747
O -1.3354 0.2337 -1.7468
O -0.8630 -1.8968 -2.3408
C -0.8519 -1.5574 -3.6864
O -1.4638 -2.1951 -4.4749
C 0.0891 -0.4343 -4.0273
N -0.2706 0.3504 -5.0258
N 0.5470 1.3609 -5.3272
C 1.6654 1.5055 -4.6470
Cl 2.6614 2.8247 -5.0660
C 2.0286 0.6028 -3.6221
Cl 3.5120 0.7345 -2.8019
N 1.2140 -0.3674 -3.3037
C 0.3392 0.8796 0.3838
N -0.0273 2.0606 0.9394
O 1.3449 0.7323 -0.2811
H -3.6482 0.0794 4.5894
H -2.7309 -1.1658 3.7194
H -2.2344 -0.6668 5.3553
H 0.2442 -0.2556 4.4590
H 0.6291 0.9301 3.2079
H 1.8177 -2.1274 1.1779
H 2.0789 -1.9411 2.9146
H 2.1962 -0.5276 1.8348
H -1.6059 0.0700 0.8407
H 0.4973 2.8758 0.6763
H -0.9452 2.1794 1.3315

CC(C)(C)c1cnoc1, C7H11NO:

Rotational constants (GHz): 3.135, 1.185, 1.057

20
CC(C)(C)c1cnoc1
C -0.5264 0.7978 1.5198
C 0.0180 -0.1911 0.4932
C -0.8119 -1.4769 0.5355
C 1.4759 -0.5185 0.8270
C -0.0556 0.4029 -0.8856
C 0.3450 -0.1901 -2.1193
N 0.1449 0.5933 -3.1451
O -0.4047 1.7565 -2.6206
C -0.5109 1.6148 -1.2881
H 0.0535 1.7215 1.5202
H -1.5687 1.0440 1.3144
H -0.4726 0.3664 2.5192
H -1.8547 -1.2736 0.2938
H -0.7677 -1.9209 1.5307
H -0.4350 -2.2098 -0.1783
H 1.5436 -0.9598 1.8220
H 2.0897 0.3817 0.8057
H 1.8906 -1.2303 0.1128
H 0.7732 -1.1639 -2.2938
H -0.9263 2.4562 -0.7634

CO/C(CC#N)=N/C[SiH3], C5H10N2OSi:

Rotational constants (GHz): 1.402, 1.035, 0.674

19
CO/C(CC#N)=N/C[SiH3]
C 0.0080 -0.4561 2.8212
O 0.4965 -1.1683 1.6834
C 0.4145 -0.5074 0.5145
C 0.9714 -1.3644 -0.6054
C 2.2717 -0.8795 -1.0674
N 3.2927 -0.4859 -1.4393
N -0.0727 0.6553 0.4344
C -0.1516 1.3161 -0.8578
Si -1.8817 1.0918 -1.5648
H 0.1742 -1.1157 3.6651
H 0.5502 0.4782 2.9438
H -1.0504 -0.2359 2.7034
H 1.0811 -2.3845 -0.2465
H 0.2810 -1.3667 -1.4486
H 0.0194 2.3819 -0.7032
H 0.6014 0.9835 -1.5797
H -2.8832 1.6398 -0.6338
H -1.9880 1.7716 -2.8709
H -2.1345 -0.3539 -1.7482

N#C[C@H](O)C(=O)OCCO, C5H7NO4:

Rotational constants (GHz): 1.995, 0.976, 0.734

17
N#C[C@H](O)C(=O)OCCO
N -2.1424 2.0928 -0.3065
C -1.3905 1.6038 -1.0359
C -0.3904 0.9294 -1.8951
O -0.9498 0.4019 -3.0523
C 0.2313 -0.1789 -1.0433
O 0.0683 -1.3413 -1.3065
O 0.8962 0.3225 -0.0168
C 1.3244 -0.6233 0.9942
C 0.1810 -0.8811 1.9478
O -0.2096 0.2856 2.6366
H 0.3800 1.6590 -2.1480
H -1.0057 -0.5537 -2.9155
H 2.1458 -0.1265 1.4997
H 1.6597 -1.5382 0.5114
H 0.5158 -1.5938 2.7000
H -0.6568 -1.3306 1.4086
H -0.6574 0.8722 2.0217

O/N=C/c1cccc(Oc2ccccc2)c1, C13H11NO2:

Rotational constants (GHz): 0.717, 0.355, 0.258

27
O/N=C/c1cccc(Oc2ccccc2)c1
O -0.9936 4.2969 -1.3214
N -0.8264 2.9932 -0.8448
C -1.9598 2.4250 -0.6947
C -2.0520 1.0486 -0.2058
C -3.3074 0.4526 -0.1142
C -3.4219 -0.8562 0.3469
C -2.2935 -1.5721 0.7106
C -1.0391 -0.9682 0.6164
O 0.0216 -1.7270 1.0420
C 1.2866 -1.3939 0.6008
C 1.5776 -1.3265 -0.7570
C 2.8781 -1.0470 -1.1568
C 3.8793 -0.8472 -0.2104
C 3.5748 -0.9307 1.1430
C 2.2734 -1.2010 1.5552
C -0.9073 0.3356 0.1679
H -0.0894 4.6098 -1.3934
H -2.8754 2.9599 -0.9353
H -4.1884 1.0095 -0.4027
H -4.3947 -1.3213 0.4175
H -2.3578 -2.5895 1.0680
H 0.7928 -1.4861 -1.4825
H 3.1100 -0.9917 -2.2108
H 4.8894 -0.6328 -0.5275
H 4.3477 -0.7802 1.8830
H 2.0145 -1.2690 2.6018
H 0.0608 0.8093 0.1040

O=C[C@H](/C=C/C(=O)O)OC(F)(F)F, C6H5F3O4:

Rotational constants (GHz): 1.205, 0.408, 0.330

18
O=C[C@H](/C=C/C(=O)O)OC(F)(F)F
O -0.3766 -1.0388 2.9359
C -0.9026 -0.6186 1.9421
C -0.2890 -0.8230 0.5568
C 0.8503 0.1268 0.3946
C 0.9225 1.0637 -0.5490
C 2.1039 1.9538 -0.5935
O 3.0413 1.9163 0.1607
O 2.0084 2.8375 -1.6055
O -1.2641 -0.5639 -0.4550
C -2.0295 -1.6183 -0.7855
F -2.6464 -2.1442 0.2798
F -1.3216 -2.6016 -1.3427
F -2.9400 -1.2142 -1.6453
H -1.8368 -0.0333 1.9553
H 0.0738 -1.8505 0.4910
H 1.6445 0.0341 1.1253
H 0.1537 1.1974 -1.2937
H 2.8083 3.3771 -1.5713